Relaxed molecules: calculated positions (bohr); atoms in the order of the SMILES, hydrogens last

O=C(O)C/C=C\C1CCC1

Bonds of each atom but hydrogen, with their lengths:
O1: C2 2.274
C2: O1 2.274, O3 2.551, C4 2.846
O3: C2 2.551, H11 1.824
C4: C2 2.846, C5 2.853, H12 2.055, H13 2.055
C5: C4 2.853, C6 2.526, H14 2.044
C6: C5 2.526, C7 2.805, H15 2.052
C7: C6 2.805, C8 2.927, C10 2.935, H16 2.060
C8: C7 2.927, C9 2.917, H17 2.055, H18 2.061
C9: C8 2.917, C10 2.916, H19 2.058, H20 2.054
C10: C7 2.935, C9 2.916, H21 2.055, H22 2.060

Double bonds: O1=C2, C5=C6

C5=C6 Z: C4 and C7 on the same side

atom x y z
O1 -3.828 0.705 3.232
C2 -2.396 2.398 3.734
O3 -3.188 4.785 4.159
C4 0.438 2.184 3.874
C5 1.584 3.005 1.394
C6 1.742 1.540 -0.658
C7 0.813 -1.094 -0.913
C8 2.410 -3.019 -2.433
C9 -0.070 -4.111 -3.512
C10 -1.366 -1.593 -2.815
H11 -4.998 4.771 3.930
H12 1.128 3.374 5.401
H13 0.884 0.221 4.289
H14 2.247 4.936 1.293
H15 2.569 2.355 -2.350
H16 0.285 -1.894 0.910
H17 3.658 -4.268 -1.381
H18 3.498 -2.056 -3.895
H19 -0.772 -5.657 -2.349
H20 -0.088 -4.690 -5.483
H21 -3.272 -1.636 -2.049
H22 -1.284 -0.253 -4.377

N#Cc1ccc(C(=O)CCC(=O)C=O)cc1

Bonds of each atom but hydrogen, with their lengths:
N1: C2 2.188
C2: N1 2.188, C3 2.711
C3: C2 2.711, C4 2.642, C16 2.634
C4: C3 2.642, C5 2.615, H17 2.041
C5: C4 2.615, C6 2.638, H18 2.042
C6: C5 2.638, C7 2.827, C15 2.635
C7: C6 2.827, O8 2.294, C9 2.862
O8: C7 2.294
C9: C7 2.862, C10 2.859, H19 2.062, H20 2.063
C10: C9 2.859, C11 2.842, H21 2.066, H22 2.056
C11: C10 2.842, O12 2.287, C13 2.876
O12: C11 2.287
C13: C11 2.876, O14 2.276, H23 2.081
O14: C13 2.276
C15: C6 2.635, C16 2.621, H24 2.041
C16: C3 2.634, C15 2.621, H25 2.042

Double bonds: C7=O8, C11=O12, C13=O14
Triple bond: N1#C2
Aromatic bonds: C3:C4, C3:C16, C4:C5, C5:C6, C6:C15, C15:C16

atom x y z
N1 -4.305 4.010 -10.398
C2 -3.416 3.382 -8.500
C3 -2.318 2.601 -6.147
C4 -1.997 4.357 -4.199
C5 -0.937 3.590 -1.935
C6 -0.197 1.082 -1.588
C7 0.926 0.354 0.902
O8 1.249 1.931 2.536
C9 1.654 -2.380 1.335
C10 2.596 -2.780 4.005
C11 0.531 -2.346 5.909
O12 -1.702 -2.382 5.417
C13 1.309 -1.918 8.645
O14 3.473 -2.041 9.339
C15 -0.524 -0.657 -3.541
C16 -1.577 0.094 -5.821
H17 -2.583 6.292 -4.477
H18 -0.671 4.908 -0.398
H19 0.010 -3.565 0.956
H20 3.104 -2.901 -0.037
H21 3.271 -4.715 4.263
H22 4.177 -1.546 4.459
H23 -0.282 -1.519 9.925
H24 0.037 -2.605 -3.303
H25 -1.835 -1.244 -7.342

N#Cc1ccc([C@@H]2CC[C@H]([SiH3])CC2)cc1

Bonds of each atom but hydrogen, with their lengths:
N1: C2 2.190
C2: N1 2.190, C3 2.708
C3: C2 2.708, C4 2.635, C15 2.641
C4: C3 2.635, C5 2.623, H16 2.042
C5: C4 2.623, C6 2.635, H17 2.045
C6: C5 2.635, C7 2.847, C14 2.643
C7: C6 2.847, C8 2.913, C13 2.892, H18 2.067
C8: C7 2.913, C9 2.903, H19 2.062, H20 2.064
C9: C8 2.903, C10 2.894, H21 2.067, H22 2.061
C10: C9 2.894, Si11 3.537, C12 2.919, H23 2.073
Si11: C10 3.537, H24 2.796, H25 2.793, H26 2.791
C12: C10 2.919, C13 2.906, H27 2.061, H28 2.066
C13: C7 2.892, C12 2.906, H29 2.064, H30 2.060
C14: C6 2.643, C15 2.618, H31 2.044
C15: C3 2.641, C14 2.618, H32 2.041

Triple bond: N1#C2
Aromatic bonds: C3:C4, C3:C15, C4:C5, C5:C6, C6:C14, C14:C15

C10 [C@H]: H23, Si11, C12 anticlockwise seen from C9

atom x y z
N1 -9.785 -7.945 3.262
C2 -8.099 -6.697 2.633
C3 -6.017 -5.150 1.856
C4 -4.453 -5.926 -0.117
C5 -2.445 -4.408 -0.853
C6 -1.954 -2.114 0.346
C7 0.221 -0.474 -0.483
C8 2.222 -0.179 1.613
C9 3.847 2.198 1.246
C10 4.145 2.824 -1.564
Si11 6.528 5.377 -2.125
C12 1.545 3.529 -2.689
C13 -0.638 2.143 -1.363
C14 -3.539 -1.363 2.323
C15 -5.554 -2.854 3.077
H16 -4.818 -7.701 -1.058
H17 -1.241 -5.011 -2.392
H18 1.102 -1.408 -2.103
H19 1.286 -0.101 3.449
H20 3.420 -1.860 1.634
H21 2.958 3.811 2.185
H22 5.677 1.934 2.157
H23 4.844 1.124 -2.522
H24 5.768 7.666 -0.711
H25 9.054 4.572 -1.247
H26 6.667 6.010 -4.840
H27 1.534 3.077 -4.700
H28 1.224 5.565 -2.544
H29 -1.275 3.224 0.276
H30 -2.255 1.985 -2.629
H31 -3.199 0.409 3.283
H32 -6.777 -2.259 4.599